Conformers (calculated, gas phase, atoms numbered as in the SMILES, hydrogens last, ±0.4 kJ/mol)

CP(C)C/N=C\c1ccc(F)cc1

| conformer | shape | ΔE (kJ/mol) |
| --- | --- | --- |
| 1 | C1-P2-C4-N5 66°; P2-C4-N5-C6 103°; N5-C6-C7-C8 -45° | 0.0 |
| 2 | C1-P2-C4-N5 -49°; P2-C4-N5-C6 -111°; N5-C6-C7-C8 -56° | 1.7 |
| 3 | C1-P2-C4-N5 -71°; P2-C4-N5-C6 -133°; N5-C6-C7-C8 140° | 7.2 |
| 4 | C1-P2-C4-N5 69°; P2-C4-N5-C6 101°; N5-C6-C7-C8 62° | 7.8 |

CS(=O)(=O)/C=N/CC(N)=O

| conformer | shape | ΔE (kJ/mol) |
| --- | --- | --- |
| 1 | C1-S2-C5-N6 1°; C5-N6-C7-C8 135°; N6-C7-C8-N9 17°; C7-C8-N9-H17 179° | 0.0 |
| 2 | C1-S2-C5-N6 14°; C5-N6-C7-C8 87°; N6-C7-C8-N9 140°; C7-C8-N9-H17 180° | 10.9 |

CS(=O)(=O)/C=N\CC1CCC1

| conformer | shape | ΔE (kJ/mol) |
| --- | --- | --- |
| 1 | C1-S2-C5-N6 -71°; C5-N6-C7-C8 -119°; N6-C7-C8-C9 71° | 0.0 |
| 2 | C1-S2-C5-N6 -71°; C5-N6-C7-C8 -121°; N6-C7-C8-C9 171° | 1.2 |
| 3 | C1-S2-C5-N6 -78°; C5-N6-C7-C8 -103°; N6-C7-C8-C9 -170° | 2.2 |
| 4 | C1-S2-C5-N6 175°; C5-N6-C7-C8 -103°; N6-C7-C8-C9 -171° | 3.0 |
| 5 | C1-S2-C5-N6 -69°; C5-N6-C7-C8 116°; N6-C7-C8-C9 67° | 4.0 |

CS(=O)(=O)/C=N/CCc1ccccc1

| conformer | shape | ΔE (kJ/mol) |
| --- | --- | --- |
| 1 | C1-S2-C5-N6 8°; C5-N6-C7-C8 -98°; N6-C7-C8-C9 68°; C7-C8-C9-C10 -91° | 0.0 |
| 2 | C1-S2-C5-N6 11°; C5-N6-C7-C8 -98°; N6-C7-C8-C9 70°; C7-C8-C9-C10 86° | 0.0 |
| 3 | C1-S2-C5-N6 11°; C5-N6-C7-C8 113°; N6-C7-C8-C9 -64°; C7-C8-C9-C10 -78° | 1.5 |
| 4 | C1-S2-C5-N6 5°; C5-N6-C7-C8 -115°; N6-C7-C8-C9 -177°; C7-C8-C9-C10 -85° | 4.7 |

CS(=O)(=O)/C=N/CF

| conformer | shape | ΔE (kJ/mol) |
| --- | --- | --- |
| 1 | C1-S2-C5-N6 0°; C5-N6-C7-F8 0° | 0.0 |
| 2 | C1-S2-C5-N6 98°; C5-N6-C7-F8 2° | 12.9 |

CS(=O)(=O)/C=N/Cc1ccc(C#N)cc1

| conformer | shape | ΔE (kJ/mol) |
| --- | --- | --- |
| 1 | C1-S2-C5-N6 -2°; C5-N6-C7-C8 -124°; N6-C7-C8-C9 -58° | 0.0 |
| 2 | C1-S2-C5-N6 5°; C5-N6-C7-C8 -122°; N6-C7-C8-C9 -153° | 0.2 |
| 3 | C1-S2-C5-N6 3°; C5-N6-C7-C8 120°; N6-C7-C8-C9 -103° | 0.2 |
| 4 | C1-S2-C5-N6 3°; C5-N6-C7-C8 118°; N6-C7-C8-C9 86° | 0.4 |